Computed deprotonation enthalpies (isolated molecules, 298.15 K, machine-learned potential, ±0.02 eV)

NC1([N+](=O)[O-])CC1Br

| ion formed | atom | deprotonation enthalpy (eV) |
| --- | --- | --- |
| [NH-]C1([N+](=O)[O-])CC1Br | N | 15.747 |

CCc1csc(CN)n1

| ion formed | atom | deprotonation enthalpy (eV) |
| --- | --- | --- |
| CCc1csc(C[NH-])n1 | N | 16.604 |

O=CCS(=O)(=O)NCO

| ion formed | atom | deprotonation enthalpy (eV) |
| --- | --- | --- |
| O=C[CH-]S(=O)(=O)NCO | C | 14.336 |
| O=CCS(=O)(=O)[N-]CO | N | 14.449 |
| O=CCS(=O)(=O)NC[O-] | O | 14.954 |

C=CC(O)C(O)CN

| ion formed | atom | deprotonation enthalpy (eV) |
| --- | --- | --- |
| C=CC(O)C([O-])CN | O | 15.491 |
| C=CC([O-])C(O)CN | O | 15.525 |